A relaxed molecule, calculated positions (Å). Atoms in no particular order

atom x y z
H1 0.937 0.523 2.982
H2 0.366 -0.762 0.777
C3 -0.428 1.073 0.057
C4 -2.408 2.464 1.890
H5 0.196 4.151 0.854
H6 1.508 3.224 1.578
H7 -2.728 3.118 1.078
C8 -0.109 0.821 3.071
H9 -3.064 1.593 1.896
H10 0.441 -1.960 -3.597
H11 2.389 -3.486 -3.970
C12 0.764 -2.577 -2.764
H13 0.053 -4.426 -3.763
C14 0.455 3.487 1.679
H15 -0.229 1.321 4.034
H16 -0.717 -0.084 3.089
H17 -0.719 1.583 -0.862
H18 -0.120 -0.266 -2.255
H19 2.594 -3.639 -2.159
H20 0.337 4.048 2.607
Si21 -0.620 1.960 1.685
H22 -2.554 3.003 2.828
C23 0.191 -0.835 -1.371
C24 0.051 -0.176 -0.080
N25 0.659 -2.020 -1.463
H26 0.289 -4.569 -1.954
C27 0.542 -4.062 -2.872
C28 1.927 -3.505 -2.996

SMILES: C[Si](C)(C)/C=C/C=N/C1CC1